# Computed geometry (isolated molecules, Å, at the energy minimum)

## CS(=O)(=O)C[SiH2]CO, C3H10O3SSi

18
CS(=O)(=O)C[SiH2]CO
H -1.794 1.079 2.511
H -3.091 1.049 1.285
H -1.796 2.272 1.167
H 1.908 -1.749 -2.312
O -1.435 0.443 -0.912
H 1.706 -2.020 0.834
H 0.048 0.342 -2.225
C 1.130 -1.199 -1.784
H 3.032 -0.202 -0.029
O -1.403 -1.206 0.940
C -2.040 1.257 1.468
O 0.915 0.020 -2.499
Si 1.695 -0.826 -0.031
C 0.554 0.483 0.750
S -1.140 0.120 0.462
H 0.762 1.468 0.333
H 0.714 0.497 1.829
H 0.236 -1.829 -1.787

Rotational constants (GHz): 2.434, 1.033, 0.897

## CS(=O)(=O)C[SiH2]N, C2H9NO2SSi

16
CS(=O)(=O)C[SiH2]N
H -0.065 0.969 -1.754
O -0.193 -1.720 -0.540
H 2.265 -1.898 0.820
S 0.918 -0.817 -0.707
O 1.807 -0.993 -1.817
H 1.254 -0.668 1.628
H -1.590 2.456 0.468
H -0.735 0.655 1.789
H -3.468 0.396 0.015
H -2.400 -0.839 -0.363
Si -1.211 1.031 0.437
C 0.263 0.823 -0.722
C 1.885 -0.881 0.770
N -2.517 0.146 -0.187
H 2.707 -0.176 0.689
H 1.082 1.515 -0.525

Rotational constants (GHz): 3.404, 1.188, 1.119

## CS(=O)(=O)C[SiH2]c1ccc(C#N)cc1, C9H11NO2SSi

25
CS(=O)(=O)C[SiH2]c1ccc(C#N)cc1
C 0.538 -0.412 1.100
C 2.267 1.287 1.029
H -2.616 -1.667 -0.976
H 0.402 -2.737 -0.408
H -1.234 -2.441 1.357
C 2.706 2.697 2.985
C -1.718 -1.052 -0.925
S -1.028 -0.971 -2.544
C -2.142 0.047 -3.462
H 3.048 1.810 0.497
H 1.773 0.014 -0.613
C 1.552 0.270 0.414
Si -0.453 -1.772 0.298
C 0.265 -0.047 2.424
H -1.980 -0.040 -0.615
H -3.121 -0.424 -3.479
C 0.971 0.972 3.050
C 1.974 1.640 2.348
O 0.222 -0.266 -2.441
N 3.294 3.552 3.500
H -2.178 1.034 -3.011
H -1.731 0.103 -4.467
H -0.507 -0.564 2.979
H 0.753 1.251 4.071
O -1.057 -2.285 -3.112

Rotational constants (GHz): 1.376, 0.240, 0.221

## CS(=O)(=O)C[SiH2]c1ccccc1, C8H12O2SSi

24
CS(=O)(=O)C[SiH2]c1ccccc1
C -1.579 2.201 1.050
S 0.698 -2.380 -0.778
Si 1.918 0.004 0.739
C 1.493 -1.840 0.708
H -1.508 -2.297 -1.441
H 0.878 -2.154 1.553
C 0.447 1.066 0.336
C -1.008 -1.998 -0.523
H -1.380 -2.583 0.314
H -1.126 -0.931 -0.354
H 2.350 0.287 2.124
H -2.256 2.493 1.841
H -0.244 1.181 2.375
H 3.022 0.244 -0.202
C -0.442 1.457 1.346
H -2.721 3.154 -0.498
O 1.185 -1.557 -1.852
C -0.961 2.205 -1.279
C 0.172 1.455 -0.982
O 0.810 -3.807 -0.874
H 0.836 1.151 -1.779
H 2.416 -2.423 0.741
C -1.839 2.574 -0.264
H -1.160 2.497 -2.300

Rotational constants (GHz): 1.348, 0.471, 0.425